Reaction energies, calculated (gas phase, 298.15 K, machine-learned potential, ±3 kJ/mol)

reaction	type	heat of reaction (kJ/mol)
Cn1ccc(B(O)O)n1 + ClCl = OB(O)c1ccn(CCl)n1 + Cl	chlorination of a saturated carbon	-88.2
Cn1ccc(B(O)O)n1 + O[N+](=O)[O-] = Cn1nc(B(O)O)cc1[N+](=O)[O-] + O	nitration of the aromatic ring with nitric acid	-82.4
Cn1ccc(B(O)O)n1 + ClCl = Cn1nc(B(O)O)cc1Cl + Cl	chlorination of the aromatic ring	-86.3
Cn1ccc(B(O)O)n1 + O[N+](=O)[O-] = Cn1cc([N+](=O)[O-])c(B(O)O)n1 + O	nitration of the aromatic ring with nitric acid	-120.7
Cn1ccc(B(O)O)n1 + ClCl = Cn1cc(Cl)c(B(O)O)n1 + Cl	chlorination of the aromatic ring	-99.5
Cn1ccc(C(=O)O)n1 + CN = CNC(=O)c1ccn(C)n1 + O	condensation of the acid with methylamine	-39.4
Cn1ccc(C(=O)O)n1 + ClCl = Cn1nc(C(=O)O)cc1Cl + Cl	chlorination of the aromatic ring	-108.7
Cn1ccc(C(=O)O)n1 + O[N+](=O)[O-] = Cn1nc(C(=O)O)cc1[N+](=O)[O-] + O	nitration of the aromatic ring with nitric acid	-96.2
Cn1ccc(C(=O)O)n1 + CO = COC(=O)c1ccn(C)n1 + O	esterification with methanol	-16.6
Cn1ccc(C(=O)O)n1 = Cn1cccn1 + O=C=O	loss of carbon dioxide	-18.1
Cn1ccc(C(=O)O)n1 + O[N+](=O)[O-] = Cn1cc([N+](=O)[O-])c(C(=O)O)n1 + O	nitration of the aromatic ring with nitric acid	-90.4
Cn1ccc(C(=O)O)n1 + ClCl = Cn1cc(Cl)c(C(=O)O)n1 + Cl	chlorination of the aromatic ring	-96.8
Cn1ccc(O)n1 + O[N+](=O)[O-] = Cn1nc(O)cc1[N+](=O)[O-] + O	nitration of the aromatic ring with nitric acid	-104.6
Cn1ccc(O)n1 + ClCl = Oc1ccn(CCl)n1 + Cl	chlorination of a saturated carbon	-116.8
Cn1ccc(O)n1 + O[N+](=O)[O-] = Cn1cc([N+](=O)[O-])c(O)n1 + O	nitration of the aromatic ring with nitric acid	-128.7
Cn1ccc(O)n1 + ClCl = Cn1cc(Cl)c(O)n1 + Cl	chlorination of the aromatic ring	-103.6
Cn1cccc1CCO + ClCl = Cn1ccc(Cl)c1CCO + Cl	chlorination of the aromatic ring	-120.1
Cn1cccc1CCO + ClCl = Cn1cccc1C(Cl)CO + Cl	chlorination of a saturated carbon	-127.6
Cn1cccc1CCO = C=Cc1cccn1C + O	loss of water	31.7
Cn1cccc1CCO + C = CCc1cccn1C + CO	exchange of groups with methane	30.2
Cn1cccc1CCO + ClCl = Cn1c(Cl)ccc1CCO + Cl	chlorination of the aromatic ring	-113.3
Cn1cccc1CCO + O[N+](=O)[O-] = Cn1ccc([N+](=O)[O-])c1CCO + O	nitration of the aromatic ring with nitric acid	-139.6
Cn1cccc1CCO + ClCl = Cn1cccc1CC(O)Cl + Cl	chlorination of a saturated carbon	-147.7
Cn1cccc1CCO = Cn1cccc1CC=O + [H][H]	loss of hydrogen from the alcohol	74.1